Calculated proton affinities (isolated molecules, 298.15 K, machine-learned potential, ±0.6 kcal/mol)

**C=Cc1cc(NN)cc(CCCO)n1**

ion formed,atom,proton affinity (kcal/mol)
C=Cc1cc(NN)cc(CCCO)[nH+]1,N,247.6
C=Cc1cc(N[NH3+])cc(CCCO)n1,N,211.2
C=Cc1cc([NH2+]N)cc(CCCO)n1,N,207.3

**C=Cc1cc(O)c(C(=O)c2cncs2)c([N+](=O)[O-])n1**

ion formed,atom,proton affinity (kcal/mol)
C=Cc1cc(O)c(C(=O)c2c[nH+]cs2)c([N+](=O)[O-])n1,N,215.2
C=Cc1cc(O)c(C(=O)c2cncs2)c([N+](=O)[O-])[nH+]1,N,213.1
C=Cc1cc(O)c(C(=[OH+])c2cncs2)c([N+](=O)[O-])n1,O,200.4

**C=Cc1cc(OC(=O)c2ccncn2)oc1C#N**

ion formed,atom,proton affinity (kcal/mol)
C=Cc1cc(OC(=O)c2ccnc[nH+]2)oc1C#N,N,208.5
C=Cc1cc(OC(=O)c2cc[nH+]cn2)oc1C#N,N,205.4
C=Cc1cc(OC(=O)c2ccncn2)oc1C#[NH+],N,197.3
C=Cc1cc(OC(=[OH+])c2ccncn2)oc1C#N,O,192.2

**C=Cc1cc(OC(C)[N+](=O)[O-])c(C=O)nn1**

ion formed,atom,proton affinity (kcal/mol)
C=Cc1cc(OC(C)[N+](=O)[O-])c(C=O)[nH+]n1,N,218.3
C=Cc1cc(OC(C)[N+](=O)[O-])c(C=O)n[nH+]1,N,216.9
C=Cc1cc(OC(C)[N+](=O)[O-])c(C=[OH+])nn1,O,202.6